**Bond lengths and angles of CN(C)c1ccc(C(F)F)[nH]1 (calculated, gas phase, atoms numbered as in the SMILES, hydrogens last)**

bond	length (Å)
C1-N2	1.459
N2-C3	1.451
N2-C4	1.396
C4:C5	1.380
C5:C6	1.424
C6:C7	1.369
C7-C8	1.470
C8-F9	1.369
C8-F10	1.368
C7:N11	1.376
N11:C4	1.367

angle	value (degrees)
C1-N2-C3	111.4
C1-N2-C4	114.1
C3-N2-C4	112.8
N2-C4-C5	131.7
N2-C4-N11	120.2
C5-C4-N11	108.1
C4-C5-C6	107.0
C5-C6-C7	107.5
C6-C7-C8	130.2
C6-C7-N11	108.0
C8-C7-N11	121.7
C7-C8-F9	111.1
C7-C8-F10	111.7
F9-C8-F10	105.0